## Bonds broken and formed (calculated, isolated molecules, 298.15 K, bond dissociation enthalpies in kJ/mol, from a machine-learned potential, ±1.9 kJ/mol)

CN1C=CCC1 + chlorine (ClCl) → ClCN1C=CCC1 + hydrogen chloride (Cl): ΔH -140 kJ/mol
  broken: C-H in CN1C=CCC1 382, Cl-Cl in chlorine (ClCl) 242
  formed: C-Cl in ClCN1C=CCC1 333, H-Cl in hydrogen chloride (Cl) 431